Computed conformers (isolated molecules, atoms numbered as in the SMILES, hydrogens last, from a machine-learned potential, ±0.004 eV):

O=C(Cc1ccc(C(F)(F)F)cc1)c1cccs1:

{"conformer": "1", "shape": "O1-C2-C3-C4 -102°; C2-C3-C4-C5 50°; C6-C7-C8-F9 -150°; O1-C2-C14-C15 178°", "energy_above_the_lowest_ev": 0.000}
{"conformer": "2", "shape": "O1-C2-C3-C4 -102°; C2-C3-C4-C5 50°; C6-C7-C8-F9 150°; O1-C2-C14-C15 178°", "energy_above_the_lowest_ev": 0.000}
{"conformer": "3", "shape": "O1-C2-C3-C4 104°; C2-C3-C4-C5 -48°; C6-C7-C8-F9 -23°; O1-C2-C14-C15 -178°", "energy_above_the_lowest_ev": 0.001}
{"conformer": "4", "shape": "O1-C2-C3-C4 -96°; C2-C3-C4-C5 56°; C6-C7-C8-F9 -133°; O1-C2-C14-C15 -180°", "energy_above_the_lowest_ev": 0.002}
{"conformer": "5", "shape": "O1-C2-C3-C4 -103°; C2-C3-C4-C5 -133°; C6-C7-C8-F9 -55°; O1-C2-C14-C15 178°", "energy_above_the_lowest_ev": 0.002}

CC(C)c1ncccc1-c1ccc(N)cc1:

{"conformer": "1", "shape": "C1-C2-C4-N5 -66°; C8-C9-C10-C11 -55°; C12-C13-N14-H29 -156°", "energy_above_the_lowest_ev": 0.000}
{"conformer": "2", "shape": "C1-C2-C4-N5 -136°; C8-C9-C10-C11 -101°; C12-C13-N14-H29 -27°", "energy_above_the_lowest_ev": 0.142}
{"conformer": "3", "shape": "C1-C2-C4-N5 -110°; C8-C9-C10-C11 94°; C12-C13-N14-H29 -156°", "energy_above_the_lowest_ev": 0.151}

CC(=O)Oc1cccc([Si](C)(C)C)c1:

{"conformer": "1", "shape": "C1-C2-O4-C5 -180°; C2-O4-C5-C6 -120°; C8-C9-Si10-C11 -59°", "energy_above_the_lowest_ev": 0.000}
{"conformer": "2", "shape": "C1-C2-O4-C5 -180°; C2-O4-C5-C6 -121°; C8-C9-Si10-C11 1°", "energy_above_the_lowest_ev": 0.002}
{"conformer": "3", "shape": "C1-C2-O4-C5 -180°; C2-O4-C5-C6 67°; C8-C9-Si10-C11 0°", "energy_above_the_lowest_ev": 0.006}
{"conformer": "4", "shape": "C1-C2-O4-C5 180°; C2-O4-C5-C6 62°; C8-C9-Si10-C11 -79°", "energy_above_the_lowest_ev": 0.010}
{"conformer": "5", "shape": "C1-C2-O4-C5 -179°; C2-O4-C5-C6 74°; C8-C9-Si10-C11 18°", "energy_above_the_lowest_ev": 0.011}

FC(F)(F)C/C=N/CC1CC1:

{"conformer": "1", "shape": "F1-C2-C5-C6 61°; C2-C5-C6-N7 -123°; C6-N7-C8-C9 -116°; N7-C8-C9-C10 153°", "energy_above_the_lowest_ev": 0.000}
{"conformer": "2", "shape": "F1-C2-C5-C6 60°; C2-C5-C6-N7 126°; C6-N7-C8-C9 -116°; N7-C8-C9-C10 154°", "energy_above_the_lowest_ev": 0.002}
{"conformer": "3", "shape": "F1-C2-C5-C6 -180°; C2-C5-C6-N7 -126°; C6-N7-C8-C9 -121°; N7-C8-C9-C10 -80°", "energy_above_the_lowest_ev": 0.018}
{"conformer": "4", "shape": "F1-C2-C5-C6 -179°; C2-C5-C6-N7 -117°; C6-N7-C8-C9 -120°; N7-C8-C9-C10 37°", "energy_above_the_lowest_ev": 0.020}
{"conformer": "5", "shape": "F1-C2-C5-C6 -179°; C2-C5-C6-N7 -128°; C6-N7-C8-C9 116°; N7-C8-C9-C10 81°", "energy_above_the_lowest_ev": 0.020}

CO[C@](O)(CCl)Cc1ccc(C(F)(F)F)cc1:

{"conformer": "1", "shape": "C1-O2-C3-O4 61°; O2-C3-O4-H21 67°; O2-C3-C5-Cl6 -55°; O2-C3-C7-C8 -66°; C3-C7-C8-C9 -96°", "energy_above_the_lowest_ev": 0.000}
{"conformer": "2", "shape": "C1-O2-C3-O4 -58°; O2-C3-O4-H21 -70°; O2-C3-C5-Cl6 67°; O2-C3-C7-C8 169°; C3-C7-C8-C9 -107°", "energy_above_the_lowest_ev": 0.023}
{"conformer": "3", "shape": "C1-O2-C3-O4 -51°; O2-C3-O4-H21 -69°; O2-C3-C5-Cl6 69°; O2-C3-C7-C8 65°; C3-C7-C8-C9 110°", "energy_above_the_lowest_ev": 0.031}
{"conformer": "4", "shape": "C1-O2-C3-O4 -68°; O2-C3-O4-H21 -54°; O2-C3-C5-Cl6 -65°; O2-C3-C7-C8 171°; C3-C7-C8-C9 -105°", "energy_above_the_lowest_ev": 0.056}
{"conformer": "5", "shape": "C1-O2-C3-O4 51°; O2-C3-O4-H21 73°; O2-C3-C5-Cl6 -175°; O2-C3-C7-C8 -70°; C3-C7-C8-C9 82°", "energy_above_the_lowest_ev": 0.059}

CO[C@H]1C[C@H]2CCCCC[C@H]21:

{"conformer": "1", "shape": "C1-O2-C3-C4 72°", "energy_above_the_lowest_ev": 0.000}
{"conformer": "2", "shape": "C1-O2-C3-C4 80°", "energy_above_the_lowest_ev": 0.039}
{"conformer": "3", "shape": "C1-O2-C3-C4 170°", "energy_above_the_lowest_ev": 0.059}
{"conformer": "4", "shape": "C1-O2-C3-C4 73°", "energy_above_the_lowest_ev": 0.094}
{"conformer": "5", "shape": "C1-O2-C3-C4 174°", "energy_above_the_lowest_ev": 0.107}